Enthalpies of isomers (computed, gas phase, 298.15 K, ±0.2 kcal/mol)

C9H16F2N2O3S2

{"isomer": "NCC(F)(F)[C@]1(O)CSC[C@]2(S)O[C@H](N)OC[C@H]21", "delta_h_relative_to_the_lowest_isomer_listed_kcal_per_mol": 0.0}
{"isomer": "NCC(F)(F)[C@]1(O)CSC[C@]2(S)O[C@@H](N)OC[C@H]21", "delta_h_relative_to_the_lowest_isomer_listed_kcal_per_mol": 0.5}
{"isomer": "NCC(F)(F)[C@]1(O)CSC[C@]2(S)O[C@@H](N)OC[C@@H]21", "delta_h_relative_to_the_lowest_isomer_listed_kcal_per_mol": 1.3}
{"isomer": "NCC(F)(F)[C@]1(O)CSC[C@@]2(S)O[C@H](N)OC[C@H]12", "delta_h_relative_to_the_lowest_isomer_listed_kcal_per_mol": 8.4}

C8H10O4

{"isomer": "CC(=O)C/C=C/C(=O)CC(=O)O", "delta_h_relative_to_the_lowest_isomer_listed_kcal_per_mol": 0.0}
{"isomer": "CC(=O)C/C=C\\C(=O)CC(=O)O", "delta_h_relative_to_the_lowest_isomer_listed_kcal_per_mol": 1.1}

C12H15NO

{"isomer": "C=C(CO/C=C\\CN)c1ccccc1", "delta_h_relative_to_the_lowest_isomer_listed_kcal_per_mol": 0.0}
{"isomer": "C=C(CO/C=C/CN)c1ccccc1", "delta_h_relative_to_the_lowest_isomer_listed_kcal_per_mol": 1.0}